Conformers, computed (gas phase, atoms numbered as in the SMILES, hydrogens last, ±0.1 kcal/mol)

O[C@H](F)C[C@]1(Oc2cccnc2)SCC[C@H]1OC(F)(F)F

conformer,shape,energy above the lowest (kcal/mol)
1,H22-O1-C2-F3 -74°; O1-C2-C4-C5 -91°; C2-C4-C5-O6 -61°; C4-C5-O6-C7 -67°; C5-O6-C7-C8 -94°,0.00
2,H22-O1-C2-F3 -71°; O1-C2-C4-C5 -71°; C2-C4-C5-O6 -41°; C4-C5-O6-C7 -61°; C5-O6-C7-C8 169°,0.29
3,H22-O1-C2-F3 -74°; O1-C2-C4-C5 -89°; C2-C4-C5-O6 -60°; C4-C5-O6-C7 -58°; C5-O6-C7-C8 -17°,0.35
4,H22-O1-C2-F3 -65°; O1-C2-C4-C5 -166°; C2-C4-C5-O6 84°; C4-C5-O6-C7 -51°; C5-O6-C7-C8 98°,1.33
5,H22-O1-C2-F3 -62°; O1-C2-C4-C5 -154°; C2-C4-C5-O6 -41°; C4-C5-O6-C7 -72°; C5-O6-C7-C8 2°,2.85

O[C@H](F)C[C@]1(Oc2cccnc2)SCC[C@@H]1OC(F)(F)F

conformer,shape,energy above the lowest (kcal/mol)
1,H22-O1-C2-F3 66°; O1-C2-C4-C5 -62°; C2-C4-C5-O6 -37°; C4-C5-O6-C7 -63°; C5-O6-C7-C8 174°,0.00
2,H22-O1-C2-F3 -64°; O1-C2-C4-C5 -163°; C2-C4-C5-O6 -48°; C4-C5-O6-C7 -66°; C5-O6-C7-C8 -5°,1.03
3,H22-O1-C2-F3 -66°; O1-C2-C4-C5 -61°; C2-C4-C5-O6 -49°; C4-C5-O6-C7 178°; C5-O6-C7-C8 -100°,1.86
4,H22-O1-C2-F3 -69°; O1-C2-C4-C5 177°; C2-C4-C5-O6 50°; C4-C5-O6-C7 177°; C5-O6-C7-C8 -103°,2.23
5,H22-O1-C2-F3 -69°; O1-C2-C4-C5 69°; C2-C4-C5-O6 -49°; C4-C5-O6-C7 -63°; C5-O6-C7-C8 173°,2.31

O[C@H](F)C[C@@]1(Oc2cccnc2)SCC[C@H]1OC(F)(F)F

conformer,shape,energy above the lowest (kcal/mol)
1,H22-O1-C2-F3 81°; O1-C2-C4-C5 73°; C2-C4-C5-O6 -52°; C4-C5-O6-C7 141°; C5-O6-C7-C8 -71°,0.00
2,H22-O1-C2-F3 -70°; O1-C2-C4-C5 178°; C2-C4-C5-O6 41°; C4-C5-O6-C7 63°; C5-O6-C7-C8 -173°,0.19
3,H22-O1-C2-F3 78°; O1-C2-C4-C5 76°; C2-C4-C5-O6 -52°; C4-C5-O6-C7 165°; C5-O6-C7-C8 -87°,1.21
4,H22-O1-C2-F3 -67°; O1-C2-C4-C5 -164°; C2-C4-C5-O6 -154°; C4-C5-O6-C7 69°; C5-O6-C7-C8 -179°,1.35
5,H22-O1-C2-F3 -67°; O1-C2-C4-C5 50°; C2-C4-C5-O6 47°; C4-C5-O6-C7 63°; C5-O6-C7-C8 -173°,1.81

CC(=O)Oc1cnco1

conformer,shape,energy above the lowest (kcal/mol)
1,C1-C2-O4-C5 180°; C2-O4-C5-C6 0°,0.00
2,C1-C2-O4-C5 -179°; C2-O4-C5-C6 -105°,0.63
3,C1-C2-O4-C5 -2°; C2-O4-C5-C6 105°,3.95

14
CC(=O)Oc1cnco1 conformer 1, 0.00 kcal/mol
C -1.14 1.02 -2.31
C -0.15 0.81 -1.20
O 0.90 1.36 -1.06
O -0.63 -0.14 -0.33
C 0.13 -0.47 0.73
C 1.33 -0.13 1.27
N 1.50 -0.89 2.43
C 0.43 -1.61 2.51
O -0.46 -1.41 1.50
H -0.75 1.77 -2.99
H -1.30 0.08 -2.83
H -2.09 1.34 -1.89
H 2.05 0.58 0.92
H 0.16 -2.33 3.25

14
CC(=O)Oc1cnco1 conformer 2, 0.63 kcal/mol
C 0.85 0.07 2.62
C -0.02 0.09 1.40
O -1.19 0.28 1.35
O 0.75 -0.16 0.27
C 0.08 -0.14 -0.90
C -0.34 -1.10 -1.74
N -0.92 -0.49 -2.85
C -0.81 0.77 -2.60
O -0.20 1.08 -1.43
H 0.24 0.23 3.50
H 1.37 -0.89 2.68
H 1.61 0.84 2.53
H -0.27 -2.17 -1.64
H -1.14 1.60 -3.20

14
CC(=O)Oc1cnco1 conformer 3, 3.95 kcal/mol
C -1.81 0.21 0.46
C -0.97 -0.05 1.67
O -1.36 -0.16 2.79
O 0.40 -0.17 1.46
C 0.89 -0.09 0.21
C 1.55 0.87 -0.47
N 1.89 0.36 -1.72
C 1.42 -0.84 -1.71
O 0.79 -1.20 -0.56
H -1.75 -0.64 -0.22
H -2.84 0.34 0.79
H -1.46 1.09 -0.07
H 1.81 1.86 -0.15
H 1.46 -1.58 -2.49

CN(C)[C@H]1CCC=C[C@H]1[Si](C)(C)C

conformer,shape,energy above the lowest (kcal/mol)
1,C1-N2-C4-C5 44°; C8-C9-Si10-C11 80°,0.00
2,C1-N2-C4-C5 -52°; C8-C9-Si10-C11 179°,2.22

COC/C=C\[C@H](C)C=O

conformer,shape,energy above the lowest (kcal/mol)
1,C1-O2-C3-C4 -179°; O2-C3-C4-C5 -65°; C4-C5-C6-C7 -140°; C5-C6-C8-O9 120°,0.00
2,C1-O2-C3-C4 -70°; O2-C3-C4-C5 -61°; C4-C5-C6-C7 -139°; C5-C6-C8-O9 118°,0.29
3,C1-O2-C3-C4 -179°; O2-C3-C4-C5 -29°; C4-C5-C6-C7 -145°; C5-C6-C8-O9 121°,0.55
4,C1-O2-C3-C4 -174°; O2-C3-C4-C5 -115°; C4-C5-C6-C7 -127°; C5-C6-C8-O9 121°,0.87
5,C1-O2-C3-C4 72°; O2-C3-C4-C5 -122°; C4-C5-C6-C7 -143°; C5-C6-C8-O9 -117°,0.96